Isomers of C6H10O2 (calculated, isolated molecules, 298.15 K, ±0.8 kJ/mol)

| isomer | relative enthalpy (kJ/mol) |
| --- | --- |
| O/C=C\OCC1CC1 | 0 |
| O/C=C/OCC1CC1 | 17 |